Reaction enthalpies from bond strengths (calculated, gas phase, 298.15 K, bond dissociation enthalpies in kcal/mol, ±0.6 kcal/mol)

CC(=O)Oc1ccc(C(C)=O)cc1 + Br (hydrogen bromide) → CBr (bromomethane) + CC(=O)c1ccc(OC=O)cc1; broken C-C in CC(=O)Oc1ccc(C(C)=O)cc1 93.4, Br-H in Br (hydrogen bromide) 87.2; formed C-Br in CBr (bromomethane) 70.2, C-H in CC(=O)c1ccc(OC=O)cc1 97.7; ΔH 180.6 - 167.9 = 12.7 kcal/mol

CC(=O)Oc1ccc(C=[N+]=[N-])cc1 + CCl (chloromethane) → CC(=O)Oc1ccc(C)cc1 + [N-]=[N+]=CCl; broken C-C in CC(=O)Oc1ccc(C=[N+]=[N-])cc1 104.3, C-Cl in CCl (chloromethane) 83.6; formed C-C in CC(=O)Oc1ccc(C)cc1 103.7, C-Cl in [N-]=[N+]=CCl 73.4; ΔH 187.9 - 177.1 = 10.8 kcal/mol

CC(=O)c1ccc(C)cc1 + ClCl (chlorine) → CC(=O)c1ccc(C)cc1Cl + Cl (hydrogen chloride); broken C-H in CC(=O)c1ccc(C)cc1 111.6, Cl-Cl in ClCl (chlorine) 57.8; formed C-Cl in CC(=O)c1ccc(C)cc1Cl 91.8, H-Cl in Cl (hydrogen chloride) 103.0; ΔH 169.4 - 194.8 = -25.4 kcal/mol

CC(=O)c1ccc(CC(=O)O)cc1 + [H][H] (hydrogen) → CC(=O)c1ccccc1 (acetophenone) + CC(=O)O (acetic acid); broken C-C in CC(=O)c1ccc(CC(=O)O)cc1 98.1, H-H in [H][H] (hydrogen) 104.1; formed C-H in CC(=O)c1ccccc1 (acetophenone) 112.8, C-H in CC(=O)O (acetic acid) 98.6; ΔH 202.2 - 211.4 = -9.2 kcal/mol